Bond dissociation enthalpies of O=C(Cc1ccncc1)OCBr (calculated, isolated molecules, 298.15 K, machine-learned potential, ±0.5 kcal/mol)

bond: radicals formed | bond dissociation enthalpy (kcal/mol)
C-H: O=C(Cc1[c]cncc1)OCBr + hydrogen atom ([H]) | 113.3
C-H: O=C(Cc1c[c]ncc1)OCBr + hydrogen atom ([H]) | 107.5
C-H: O=C(Cc1ccncc1)O[CH]Br + hydrogen atom ([H]) | 99.7
C-C: [CH2]C(=O)OCBr + [c]1ccncc1 | 97.4
C-O: O=[C]Cc1ccncc1 + [O]CBr | 96.3
C-O: [O]C(=O)Cc1ccncc1 + [CH2]Br | 87.0
C-H: O=C([CH]c1ccncc1)OCBr + hydrogen atom ([H]) | 85.6
C-C: O=[C]OCBr + [CH2]c1ccncc1 | 82.1
C-Br: [CH2]OC(=O)Cc1ccncc1 + bromine atom ([Br]) | 68.1